## Bond dissociation enthalpies (computed, isolated molecules, 298.15 K, ±0.5 kcal/mol)

### O=C(OCCl)c1cccc(-c2ccccc2)c1

| bond | radicals formed | bond dissociation enthalpy (kcal/mol) |
| --- | --- | --- |
| C-Cl | [CH2]OC(=O)c1cccc(-c2ccccc2)c1 + [Cl] | 82.1 |
| C-O | [O]C(=O)c1cccc(-c2ccccc2)c1 + [CH2]Cl | 86.1 |
| C-O | O=[C]c1cccc(-c2ccccc2)c1 + [O]CCl | 96.8 |
| C-H | O=C(O[CH]Cl)c1cccc(-c2ccccc2)c1 + [H] | 98.2 |
| C-C | O=[C]OCCl + [c]1cccc(-c2ccccc2)c1 | 108.6 |
| C-H | O=C(OCCl)c1cccc(-c2[c]cccc2)c1 + [H] | 112.4 |
| C-H | O=C(OCCl)c1cc[c]c(-c2ccccc2)c1 + [H] | 112.7 |
| C-H | O=C(OCCl)c1cccc(-c2c[c]ccc2)c1 + [H] | 112.7 |
| C-H | O=C(OCCl)c1c[c]cc(-c2ccccc2)c1 + [H] | 113.1 |
| C-H | O=C(OCCl)c1cccc(-c2cc[c]cc2)c1 + [H] | 113.1 |
| C-H | O=C(OCCl)c1[c]c(-c2ccccc2)ccc1 + [H] | 113.6 |
| C-H | O=C(OCCl)c1[c]ccc(-c2ccccc2)c1 + [H] | 114.2 |
| C-C | O=C(OCCl)c1c[c]ccc1 + [c]1ccccc1 | 118.5 |

### ON=CCC1CCCC1

| bond | radicals formed | bond dissociation enthalpy (kcal/mol) |
| --- | --- | --- |
| N-O | [OH] + [N]=CCC1CCCC1 | 61.5 |
| C-C | [CH2]C=NO + [CH]1CCCC1 | 71.8 |
| O-H | [O]N=CCC1CCCC1 + [H] | 84.2 |
| C-H | ON=C[CH]C1CCCC1 + [H] | 84.9 |
| C-H | ON=CC[C]1CCCC1 + [H] | 95.2 |
| C-H | ON=CCC1[CH]CCC1 + [H] | 96.6 |
| C-H | ON=CCC1C[CH]CC1 + [H] | 96.8 |
| C-C | [CH]=NO + [CH2]C1CCCC1 | 97.1 |
| C-H | ON=[C]CC1CCCC1 + [H] | 103.9 |

### CC(=O)C(=O)CC=O

| bond | radicals formed | bond dissociation enthalpy (kcal/mol) |
| --- | --- | --- |
| C-C | C[C]=O + O=[C]CC=O | 74.7 |
| C-C | [CH2]C(=O)C(C)=O + [CH]=O | 75.2 |
| C-C | CC(=O)[C]=O + [CH2]C=O | 75.8 |
| C-C | [CH3] + O=[C]C(=O)CC=O | 84.6 |
| C-H | CC(=O)C(=O)C[C]=O + [H] | 89.9 |
| C-H | CC(=O)C(=O)[CH]C=O + [H] | 90.3 |
| C-H | [CH2]C(=O)C(=O)CC=O + [H] | 95.5 |

### NC(=O)CC(N)(O)c1ccc(F)cc1

| bond | radicals formed | bond dissociation enthalpy (kcal/mol) |
| --- | --- | --- |
| C-C | [CH2]C(N)=O + N[C](O)c1ccc(F)cc1 | 76.3 |
| C-N | NC(=O)C[C](O)c1ccc(F)cc1 + [NH2] | 78.2 |
| C-O | N[C](CC(N)=O)c1ccc(F)cc1 + [OH] | 87.1 |
| C-C | N[C]=O + [CH2]C(N)(O)c1ccc(F)cc1 | 92.3 |
| C-H | NC(=O)[CH]C(N)(O)c1ccc(F)cc1 + [H] | 97.4 |
| C-C | N[C](O)CC(N)=O + Fc1cc[c]cc1 | 99.9 |
| C-N | [NH2] + NC(O)(C[C]=O)c1ccc(F)cc1 | 101.5 |
| N-H | [NH]C(O)(CC(N)=O)c1ccc(F)cc1 + [H] | 103.0 |
| O-H | NC(=O)CC(N)([O])c1ccc(F)cc1 + [H] | 109.1 |
| C-H | NC(=O)CC(N)(O)c1[c]cc(F)cc1 + [H] | 113.2 |
| N-H | [NH]C(=O)CC(N)(O)c1ccc(F)cc1 + [H] | 114.3 |
| C-H | NC(=O)CC(N)(O)c1c[c]c(F)cc1 + [H] | 115.0 |
| C-F | NC(=O)CC(N)(O)c1cc[c]cc1 + [F] | 126.8 |

### C=CCC(O)Cc1ccccc1

| bond | radicals formed | bond dissociation enthalpy (kcal/mol) |
| --- | --- | --- |
| C-C | [CH2]C=C + O[CH]Cc1ccccc1 | 73.1 |
| C-C | C=CC[CH]O + [CH2]c1ccccc1 | 75.2 |
| C-H | C=C[CH]C(O)Cc1ccccc1 + [H] | 86.9 |
| C-H | C=CCC(O)[CH]c1ccccc1 + [H] | 89.7 |
| C-H | C=CC[C](O)Cc1ccccc1 + [H] | 94.1 |
| C-O | C=CC[CH]Cc1ccccc1 + [OH] | 97.3 |
| C-C | [CH]=C + [CH2]C(O)Cc1ccccc1 | 101.8 |
| C-C | [CH2]C(O)CC=C + [c]1ccccc1 | 104.3 |
| O-H | C=CCC([O])Cc1ccccc1 + [H] | 107.2 |
| C-H | C=[C]CC(O)Cc1ccccc1 + [H] | 107.9 |
| C-H | [CH]=CCC(O)Cc1ccccc1 + [H] | 111.2 |
| C-H | C=CCC(O)Cc1[c]cccc1 + [H] | 112.5 |
| C-H | C=CCC(O)Cc1c[c]ccc1 + [H] | 112.5 |
| C-H | C=CCC(O)Cc1cc[c]cc1 + [H] | 112.9 |

### CC(C)(C)C1CCN(C=O)CC1

| bond | radicals formed | bond dissociation enthalpy (kcal/mol) |
| --- | --- | --- |
| C-C | C[C](C)C + O=CN1CC[CH]CC1 | 83.7 |
| C-C | [CH3] + C[C](C)C1CCN(C=O)CC1 | 85.7 |
| C-H | CC(C)(C)C1C[CH]N(C=O)CC1 + [H] | 93.4 |
| C-H | CC(C)(C)C1CCN([C]=O)CC1 + [H] | 94.1 |
| C-N | CC(C)(C)C1CC[N]CC1 + [CH]=O | 95.1 |
| C-H | CC(C)(C)[C]1CCN(C=O)CC1 + [H] | 97.6 |
| C-H | CC(C)(C)C1[CH]CN(C=O)CC1 + [H] | 99.9 |
| C-H | [CH2]C(C)(C)C1CCN(C=O)CC1 + [H] | 101.6 |

### BCCC=C

| bond | radicals formed | bond dissociation enthalpy (kcal/mol) |
| --- | --- | --- |
| C-C | B[CH2] + [CH2]C=C | 65.4 |
| C-H | BC[CH]C=C + [H] | 83.7 |
| C-H | B[CH]CC=C + [H] | 89.2 |
| C-C | BC[CH2] + [CH]=C | 99.0 |
| C-B | [BH2] + [CH2]CC=C | 102.7 |
| B-H | [BH]CCC=C + [H] | 104.0 |
| C-H | BCC[C]=C + [H] | 107.6 |
| C-H | BCCC=[CH] + [H] | 111.1 |

### CCC(=O)CBr

| bond | radicals formed | bond dissociation enthalpy (kcal/mol) |
| --- | --- | --- |
| C-Br | [CH2]C(=O)CC + [Br] | 62.6 |
| C-C | CC[C]=O + [CH2]Br | 81.0 |
| C-C | [CH2]C + O=[C]CBr | 83.2 |
| C-C | [CH3] + [CH2]C(=O)CBr | 84.2 |
| C-H | C[CH]C(=O)CBr + [H] | 90.6 |
| C-H | CCC(=O)[CH]Br + [H] | 90.8 |
| C-H | [CH2]CC(=O)CBr + [H] | 101.9 |